## Enthalpies of isomers, calculated (isolated molecules, 298.15 K, ±0.4 kcal/mol)

### C9H13NO2

| isomer | ΔH relative to the lowest isomer listed (kcal/mol) |
| --- | --- |
| CN(C)/C=C/[C@H](O)c1ccco1 | 15.6 |
| CN(C)[C@H](O)/C=C/c1ccco1 | 11.5 |
| NC(=O)[C@H](C=O)/C=C/C1CCC1 | 0.0 |

### C14H19NO2S

| isomer | ΔH relative to the lowest isomer listed (kcal/mol) |
| --- | --- |
| CCCC/C(=C\CO)c1ccc(C(N)=O)c(S)c1 | 0.6 |
| CCCC/C(=C/CO)c1ccc(C(N)=O)c(S)c1 | 0.0 |